## Conformers of Cc1oc(C(C)(C)C)nc1S (computed, gas phase, atoms numbered as in the SMILES, hydrogens last, from a machine-learned potential, ±0.004 eV)

conformer: shape | energy above the lowest (eV)
1: O3-C4-C5-C6 62°; N9-C10-S11-H24 -168° | 0.000
2: O3-C4-C5-C6 180°; N9-C10-S11-H24 1° | 0.005